Conformers of CCC(C)CC (calculated, gas phase, atoms numbered as in the SMILES, hydrogens last, ±0.1 kcal/mol)

| conformer | shape | ΔE (kcal/mol) |
| --- | --- | --- |
| 1 | C1-C2-C3-C4 63°; C2-C3-C5-C6 174° | 0.00 |
| 2 | C1-C2-C3-C4 59°; C2-C3-C5-C6 62° | 0.12 |
| 3 | C1-C2-C3-C4 176°; C2-C3-C5-C6 -59° | 0.34 |
| 4 | C1-C2-C3-C4 144°; C2-C3-C5-C6 58° | 1.84 |
| 5 | C1-C2-C3-C4 40°; C2-C3-C5-C6 61° | 3.17 |